Computed conformers (isolated molecules, atoms numbered as in the SMILES, hydrogens last, from a machine-learned potential, ±0.1 kcal/mol):

OC[C@@H]1OC[C@@H](Br)C[C@H]1Br:

conformer	shape	relative energy (kcal/mol)
1	H11-O1-C2-C3 53°; O1-C2-C3-O4 -59°; C2 on C3 equatorial; Br7 on C6 equatorial; Br10 on C9 equatorial	0.00
2	H11-O1-C2-C3 87°; O1-C2-C3-O4 78°; C2 on C3 equatorial; Br7 on C6 equatorial; Br10 on C9 equatorial	1.79
3	H11-O1-C2-C3 -177°; O1-C2-C3-O4 72°; C2 on C3 equatorial; Br7 on C6 equatorial; Br10 on C9 equatorial	2.00
4	H11-O1-C2-C3 62°; O1-C2-C3-O4 -171°; C2 on C3 equatorial; Br7 on C6 equatorial; Br10 on C9 equatorial	5.19
5	H11-O1-C2-C3 -62°; O1-C2-C3-O4 64°	7.12

OC[C@@H]1OC[C@H](Br)C[C@H]1Br:

conformer	shape	relative energy (kcal/mol)
1	H11-O1-C2-C3 -55°; O1-C2-C3-O4 61°; C2 on C3 equatorial; Br7 on C6 axial; Br10 on C9 equatorial	0.00
2	H11-O1-C2-C3 -66°; O1-C2-C3-O4 -151°; C2 on C3 equatorial; Br7 on C6 axial; Br10 on C9 equatorial	2.59
3	H11-O1-C2-C3 86°; O1-C2-C3-O4 77°; C2 on C3 equatorial; Br7 on C6 axial; Br10 on C9 equatorial	2.65
4	H11-O1-C2-C3 -177°; O1-C2-C3-O4 72°; C2 on C3 equatorial; Br7 on C6 axial; Br10 on C9 equatorial	3.05
5	H11-O1-C2-C3 169°; O1-C2-C3-O4 -72°; C2 on C3 equatorial; Br7 on C6 axial; Br10 on C9 equatorial	3.48

CS(=O)(=O)/C=N/CN:

conformer	shape	relative energy (kcal/mol)
1	C1-S2-C5-N6 1°; C5-N6-C7-N8 -1°; N6-C7-N8-H15 -110°	0.00
2	C1-S2-C5-N6 3°; C5-N6-C7-N8 -124°; N6-C7-N8-H15 62°	0.09
3	C1-S2-C5-N6 -1°; C5-N6-C7-N8 -179°; N6-C7-N8-H15 60°	1.34
4	C1-S2-C5-N6 6°; C5-N6-C7-N8 129°; N6-C7-N8-H15 -177°	2.66

CS(=O)(=O)/C=N\CN:

conformer	shape	relative energy (kcal/mol)
1	C1-S2-C5-N6 82°; C5-N6-C7-N8 93°; N6-C7-N8-H15 54°	0.00
2	C1-S2-C5-N6 -171°; C5-N6-C7-N8 95°; N6-C7-N8-H15 -67°	0.06
3	C1-S2-C5-N6 94°; C5-N6-C7-N8 -46°; N6-C7-N8-H15 -134°; hydrogen bond N8-H···O4 2.19 Å	0.49
4	C1-S2-C5-N6 180°; C5-N6-C7-N8 180°; N6-C7-N8-H15 -59°	0.61
5	C1-S2-C5-N6 -85°; C5-N6-C7-N8 79°; N6-C7-N8-H15 -175°	1.75